Isomers of C16H25F2NO2Si, calculated (isolated molecules, 298.15 K, ±0.014 eV)

isomer: ΔH relative to the lowest isomer listed (eV)
CC(C)(C)/C(=N/O)c1ccc(O[C@@H](C(F)F)[Si](C)(C)C)cc1: 0.000
CC(C)(C)/C(=N\O)c1ccc(O[C@@H](C(F)F)[Si](C)(C)C)cc1: 0.151